Geometry, calculated (gas phase, Å, at the energy minimum):

C=C(C)c1cccc(/C=C\CN)c1, C12H15N

28
C=C(C)c1cccc(/C=C\CN)c1 C12H15N
C 3.193 0.148 1.756
C 2.693 1.113 0.975
C 3.423 2.415 0.801
C 1.400 0.953 0.269
C 0.622 2.067 -0.063
C -0.590 1.912 -0.724
C -1.052 0.647 -1.063
C -0.299 -0.486 -0.738
C -0.731 -1.851 -1.080
C -1.976 -2.342 -1.043
C -3.221 -1.646 -0.586
N -4.049 -2.596 0.161
C 0.929 -0.310 -0.098
H 4.147 0.276 2.247
H 2.662 -0.776 1.936
H 2.883 3.236 1.274
H 3.533 2.666 -0.255
H 4.410 2.361 1.254
H 0.962 3.060 0.193
H -1.172 2.785 -0.987
H -1.974 0.540 -1.615
H 0.065 -2.529 -1.366
H -2.127 -3.378 -1.326
H -3.802 -1.325 -1.455
H -2.963 -0.747 -0.020
H -4.925 -2.165 0.422
H -3.582 -2.850 1.022
H 1.538 -1.181 0.106

Rotational constants (GHz): 1.816, 0.364, 0.329

C=C(C)c1cccc(/C=C/CO)c1, C12H14O

27
C=C(C)c1cccc(/C=C/CO)c1 C12H14O
C 2.092 -2.016 -2.073
C 1.204 -2.488 -1.190
C 0.874 -3.953 -1.138
C 0.535 -1.599 -0.212
C 0.096 -2.089 1.019
C -0.508 -1.241 1.944
C -0.693 0.100 1.656
C -0.278 0.616 0.422
C -0.458 2.025 0.049
C -0.824 3.027 0.857
C -0.982 4.434 0.384
O -2.303 4.920 0.595
C 0.319 -0.246 -0.495
H 2.565 -2.675 -2.787
H 2.384 -0.976 -2.091
H 1.317 -4.474 -1.984
H -0.204 -4.115 -1.149
H 1.261 -4.410 -0.226
H 0.231 -3.132 1.266
H -0.838 -1.637 2.894
H -1.176 0.742 2.380
H -0.245 2.259 -0.990
H -1.037 2.850 1.905
H -0.700 4.508 -0.670
H -0.340 5.106 0.951
H -2.905 4.322 0.148
H 0.611 0.144 -1.462

Rotational constants (GHz): 1.980, 0.319, 0.283

C=C(C)c1cccc(/C=C\CO)c1, C12H14O

27
C=C(C)c1cccc(/C=C\CO)c1 C12H14O
C 1.585 -3.250 0.229
C 0.755 -2.223 0.448
C -0.037 -2.126 1.722
C 0.591 -1.134 -0.544
C 0.775 -1.363 -1.912
C 0.660 -0.324 -2.825
C 0.341 0.957 -2.391
C 0.111 1.205 -1.035
C -0.238 2.570 -0.616
C -1.026 2.939 0.405
C -1.760 2.016 1.331
O -0.992 1.624 2.473
C 0.249 0.153 -0.124
H 2.194 -3.313 -0.662
H 1.684 -4.044 0.956
H 0.261 -1.261 2.314
H -1.101 -2.012 1.510
H 0.106 -3.018 2.327
H 1.002 -2.361 -2.261
H 0.812 -0.514 -3.878
H 0.252 1.766 -3.104
H 0.179 3.358 -1.234
H -1.167 4.002 0.567
H -2.690 2.487 1.656
H -2.013 1.088 0.822
H -0.663 2.420 2.896
H 0.131 0.359 0.929

Rotational constants (GHz): 1.057, 0.626, 0.407

C=C(C)c1cccc(/C=C/OC(F)(F)F)c1, C12H11F3O

27
C=C(C)c1cccc(/C=C/OC(F)(F)F)c1 C12H11F3O
C 2.714 -2.591 -1.163
C 1.984 -1.471 -1.229
C 2.582 -0.190 -1.736
C 0.568 -1.444 -0.789
C -0.236 -2.588 -0.870
C -1.561 -2.549 -0.465
C -2.109 -1.372 0.033
C -1.330 -0.219 0.128
C -1.930 0.998 0.682
C -1.237 2.011 1.192
O -1.916 3.133 1.647
C -1.201 3.965 2.426
F -0.747 3.363 3.526
F -1.982 4.964 2.781
F -0.136 4.462 1.790
C -0.002 -0.266 -0.309
H 3.741 -2.600 -1.499
H 2.316 -3.510 -0.758
H 1.961 0.251 -2.516
H 2.674 0.549 -0.938
H 3.577 -0.368 -2.138
H 0.172 -3.499 -1.284
H -2.175 -3.434 -0.549
H -3.144 -1.344 0.349
H -3.011 1.063 0.698
H -0.161 2.051 1.274
H 0.592 0.636 -0.284

Rotational constants (GHz): 0.991, 0.214, 0.185

C=C(C)c1cccc(/C=C/SC)c1, C12H14S

27
C=C(C)c1cccc(/C=C/SC)c1 C12H14S
C -0.861 -2.885 -0.157
C -1.477 -2.122 0.755
C -2.382 -2.732 1.787
C -1.309 -0.650 0.771
C -2.334 0.182 1.233
C -2.176 1.562 1.234
C -0.995 2.131 0.780
C 0.050 1.325 0.319
C 1.278 1.965 -0.162
C 2.226 1.367 -0.898
S 3.727 2.149 -1.320
C 4.025 1.374 -2.920
C -0.119 -0.062 0.340
H -0.247 -2.457 -0.937
H -0.978 -3.960 -0.149
H -2.109 -2.405 2.790
H -2.331 -3.818 1.744
H -3.420 -2.440 1.622
H -3.260 -0.247 1.588
H -2.976 2.194 1.591
H -0.874 3.207 0.783
H 1.401 3.012 0.091
H 2.125 0.337 -1.221
H 3.264 1.666 -3.639
H 4.997 1.719 -3.263
H 4.050 0.292 -2.817
H 0.704 -0.704 0.054

Rotational constants (GHz): 1.290, 0.307, 0.255

C=C(C)c1cccc(/C=C\SC)c1, C12H14S

27
C=C(C)c1cccc(/C=C\SC)c1 C12H14S
C -3.601 -0.870 1.184
C -2.364 -0.368 1.074
C -1.652 0.195 2.271
C -1.638 -0.361 -0.218
C -2.322 -0.350 -1.438
C -1.623 -0.372 -2.637
C -0.235 -0.384 -2.641
C 0.477 -0.355 -1.438
C 1.938 -0.325 -1.493
C 2.812 0.097 -0.563
S 2.462 0.735 1.024
C 4.095 1.381 1.429
C -0.242 -0.355 -0.238
H -4.122 -0.851 2.131
H -4.111 -1.322 0.346
H -2.330 0.271 3.118
H -0.815 -0.440 2.568
H -1.243 1.182 2.055
H -3.402 -0.307 -1.448
H -2.163 -0.366 -3.573
H 0.306 -0.393 -3.578
H 2.373 -0.658 -2.429
H 3.869 0.058 -0.796
H 4.381 2.167 0.735
H 4.025 1.796 2.431
H 4.834 0.584 1.426
H 0.293 -0.388 0.699

Rotational constants (GHz): 1.044, 0.446, 0.320